Geometry (computed, isolated molecules, Å, at the energy minimum):

52
C19H31NO
H 2.015 -2.422 4.239
H 3.693 -0.179 -2.657
H -1.363 2.741 -1.700
H 0.844 -3.290 3.262
C 0.867 1.254 -1.631
H 0.766 2.165 -2.235
H -0.025 -2.999 5.558
H -3.088 0.762 -0.150
H -3.021 1.087 -3.167
H -0.638 -1.088 -0.316
C -0.548 0.828 -1.212
H 1.306 0.535 -4.621
H 0.189 -1.260 5.440
H -3.428 -0.363 -2.267
H 1.748 -1.355 2.003
C 0.807 -0.024 -3.827
H 1.250 -0.259 3.285
C -1.422 -2.012 4.236
C 1.539 0.189 -2.498
H 4.064 1.159 -0.725
C -1.452 -0.862 3.235
C -1.497 1.996 -0.911
C 1.000 -1.198 2.785
H 1.511 -0.742 -1.918
C -2.882 1.372 -1.030
H 0.850 -1.077 -4.115
N -0.524 -0.116 -0.088
H 3.130 1.253 -3.495
C 1.913 1.514 -0.553
C 3.239 1.529 -1.332
H -2.174 -1.850 5.010
C -2.761 0.498 -2.284
H -1.688 -2.945 3.728
H -0.614 -1.943 1.578
H -0.726 1.507 -3.881
C 2.998 0.657 -2.590
H -2.439 -0.781 2.774
C 1.025 -2.346 3.786
H -1.250 -0.030 -4.524
H -3.676 2.112 -1.110
C -1.273 0.086 -2.380
C -0.386 -1.038 2.154
H 3.493 2.547 -1.626
C -0.655 0.426 -3.731
H 1.910 0.683 0.154
H -1.292 2.461 0.047
C -0.376 0.170 1.233
H 1.735 2.422 0.019
H -1.259 0.084 3.745
C -0.040 -2.160 4.861
O -0.226 1.298 1.676
H -1.165 -0.995 -2.235

Structure: O=C(N[C@]12CCC[C@H]1CC[C@H]1CCC[C@@H]12)C1CCCCC1